Conformers of CP(C)C(=O)C[Si](C)(C)C, computed (gas phase, atoms numbered as in the SMILES, hydrogens last, from a machine-learned potential, ±0.1 kcal/mol)

conformer: shape | relative energy (kcal/mol)
- 1: C1-P2-C4-O5 -12°; P2-C4-C6-Si7 103°; C4-C6-Si7-C8 -167° | 0.00
- 2: C1-P2-C4-O5 -18°; P2-C4-C6-Si7 96°; C4-C6-Si7-C8 177° | 0.05
- 3: C1-P2-C4-O5 128°; P2-C4-C6-Si7 124°; C4-C6-Si7-C8 71° | 0.47